A distorted molecule: calculated positions (Å) and forces (eV/Å, ±0.009); atoms in the order of the SMILES, hydrogens last

**CC#C/C=C(\B(O)O)C1CC1**

Energy above the relaxed shape: 2.032 eV

atom x y z Fx Fy Fz
C1 -3.690 -0.336 2.222 0.172 6.929 -0.203
C2 -2.490 0.049 1.427 5.365 1.023 -2.273
C3 -1.346 0.298 0.840 -9.463 -1.765 4.962
C4 -0.268 0.737 0.216 6.121 -0.562 -3.847
C5 0.683 -0.185 -0.393 -1.972 1.112 1.788
B6 0.405 -1.779 -0.321 0.295 1.263 0.786
O7 -0.653 -2.347 0.329 3.573 -3.587 -2.561
O8 1.412 -2.532 -0.813 0.700 3.115 -0.441
C9 1.946 0.308 -1.027 -1.577 -0.199 0.276
C10 2.625 1.576 -0.593 -3.361 0.601 0.309
C11 1.794 1.533 -1.863 1.997 0.689 -3.122
H12 -4.538 0.391 1.828 1.311 -1.733 0.538
H13 -3.593 0.056 3.278 0.092 -1.263 -0.936
H14 -3.909 -1.287 2.023 -1.153 -3.757 -0.023
H15 -0.040 1.819 0.096 -0.433 -0.740 0.386
H16 -1.193 -1.739 0.678 -3.312 3.513 2.049
H17 1.266 -3.421 -0.842 -0.647 -3.579 0.066
H18 2.569 -0.469 -1.400 0.325 -0.357 -0.260
H19 3.660 1.623 -0.643 1.545 0.243 -0.037
H20 2.070 2.110 0.200 0.929 -0.368 -0.185
H21 0.839 2.062 -2.030 0.564 -0.498 0.776
H22 2.398 1.544 -2.863 -1.068 -0.074 1.950